Reaction thermochemistry, calculated (isolated molecules, 298.15 K, machine-learned potential, ±0.8 kcal/mol):

| reaction | ΔH (kcal/mol) |
| --- | --- |
| CC(=O)OCNC(=O)C(N)N + O (water) -> CC(=O)O (acetic acid) + NC(N)C(=O)NCO | 2.2 |
| CC(=O)OCNC(=O)C(N)N(C)C + ClCl (chlorine) -> CN(C)C(N)C(=O)NCOC(=O)CCl + Cl (hydrogen chloride) | -22.4 |
| CC(=O)OCNC(=O)C(N)OC(F)(F)F + O (water) -> CC(=O)O (acetic acid) + NC(OC(F)(F)F)C(=O)NCO | 2.4 |
| CC(=O)OCNC(=O)C(N)S + ClCl (chlorine) -> CC(=O)OCNC(=O)C(N)(S)Cl + Cl (hydrogen chloride) | -24.7 |
| CC(=O)OCNC(=O)C(N)S(C)(=O)=O + O (water) -> CC(=O)O (acetic acid) + CS(=O)(=O)C(N)C(=O)NCO | 1.0 |
| CC(=O)OCNC(=O)C(N)[N+](=O)[O-] + C (methane) -> CC(=O)NCOC(C)=O + NC[N+](=O)[O-] | 3.9 |
| CC(=O)OCNC(=O)C(N)c1ccccc1 + O[N+](=O)[O-] (nitric acid) -> CC(=O)OCNC(=O)C(N)c1ccc([N+](=O)[O-])cc1 + O (water) | -28.3 |
| CC(C)(C)C(N)C(=O)NCC1CC1 + [H][H] (hydrogen) -> CCCCNC(=O)C(N)C(C)(C)C | -35.6 |